## Calculated deprotonation enthalpies (gas phase, 298.15 K, machine-learned potential, ±0.02 eV)

### OCc1ncnn1C(F)(F)F

ion formed,atom,deprotonation enthalpy (eV)
[O-]Cc1ncnn1C(F)(F)F,O,15.592

### OCc1ncno1

ion formed,atom,deprotonation enthalpy (eV)
[O-]Cc1ncno1,O,15.719

### OCc1ncon1

ion formed,atom,deprotonation enthalpy (eV)
[O-]Cc1ncon1,O,15.931

### OCc1nnccc1CCc1noc(C(O)c2csnn2)c1F

ion formed,atom,deprotonation enthalpy (eV)
[O-]C(c1csnn1)c1onc(CCc2ccnnc2CO)c1F,O,14.793
[O-]Cc1nnccc1CCc1noc(C(O)c2csnn2)c1F,O,14.855

### OCc1nncnc1F

ion formed,atom,deprotonation enthalpy (eV)
[O-]Cc1nncnc1F,O,15.622

### OCc1nncnc1OCC1CNC2SCCC2C1

ion formed,atom,deprotonation enthalpy (eV)
[O-]Cc1nncnc1OCC1CNC2SCCC2C1,O,15.740